## Conformers of O/N=C(\COc1ncncn1)c1cccc(/C=N/O)c1, computed (isolated molecules, atoms numbered as in the SMILES, hydrogens last, ±0.1 kcal/mol)

conformer	shape	relative energy (kcal/mol)
1	H21-O1-N2-C3 -179°; N2-C3-C4-O5 -172°; C3-C4-O5-C6 70°; C4-O5-C6-N7 -176°; N2-C3-C12-C13 41°	0.00
2	H21-O1-N2-C3 -180°; N2-C3-C4-O5 -169°; C3-C4-O5-C6 69°; C4-O5-C6-N7 -177°; N2-C3-C12-C13 -139°	0.00
3	H21-O1-N2-C3 180°; N2-C3-C4-O5 168°; C3-C4-O5-C6 -68°; C4-O5-C6-N7 177°; N2-C3-C12-C13 137°	0.27
4	H21-O1-N2-C3 180°; N2-C3-C4-O5 167°; C3-C4-O5-C6 -68°; C4-O5-C6-N7 -2°; N2-C3-C12-C13 -40°	0.28
5	H21-O1-N2-C3 -179°; N2-C3-C4-O5 98°; C3-C4-O5-C6 -180°; C4-O5-C6-N7 -1°; N2-C3-C12-C13 17°	1.48